# Conformers (computed, gas phase, atoms numbered as in the SMILES, hydrogens last, from a machine-learned potential, ±0.1 kcal/mol)

## CN(C)[C@H](CN(CF)S(=O)(=O)[C@H]1COCO1)c1ccsc1N

| conformer | shape | energy above the lowest (kcal/mol) |
| --- | --- | --- |
| 1 | C1-N2-C4-C5 -56°; N2-C4-C5-N6 -168°; C4-C5-N6-C7 98°; C5-N6-C7-F8 78°; C5-N6-S9-O10 164°; hydrogen bond N22-H···O11 2.22 Å | 0.00 |
| 2 | C1-N2-C4-C5 -56°; N2-C4-C5-N6 -177°; C4-C5-N6-C7 103°; C5-N6-C7-F8 68°; C5-N6-S9-O10 31°; hydrogen bond N22-H···N2 2.16 Å | 0.02 |
| 3 | C1-N2-C4-C5 -63°; N2-C4-C5-N6 -61°; C4-C5-N6-C7 -96°; C5-N6-C7-F8 -69°; C5-N6-S9-O10 14° | 0.91 |
| 4 | C1-N2-C4-C5 -177°; N2-C4-C5-N6 -169°; C4-C5-N6-C7 103°; C5-N6-C7-F8 80°; C5-N6-S9-O10 27° | 2.59 |
| 5 | C1-N2-C4-C5 -160°; N2-C4-C5-N6 71°; C4-C5-N6-C7 -94°; C5-N6-C7-F8 -80°; C5-N6-S9-O10 -29° | 3.73 |

## C=Cc1cccc(OCC(=O)O)c1

| conformer | shape | energy above the lowest (kcal/mol) |
| --- | --- | --- |
| 1 | C1-C2-C3-C4 -177°; C6-C7-O8-C9 -179°; C7-O8-C9-C10 179°; O8-C9-C10-O11 -179°; C9-C10-O12-H22 0° | 0.00 |
| 2 | C1-C2-C3-C4 1°; C6-C7-O8-C9 -1°; C7-O8-C9-C10 -74°; O8-C9-C10-O11 -8°; C9-C10-O12-H22 178° | 0.15 |
| 3 | C1-C2-C3-C4 -4°; C6-C7-O8-C9 2°; C7-O8-C9-C10 177°; O8-C9-C10-O11 179°; C9-C10-O12-H22 1° | 0.15 |
| 4 | C1-C2-C3-C4 169°; C6-C7-O8-C9 1°; C7-O8-C9-C10 177°; O8-C9-C10-O11 178°; C9-C10-O12-H22 1° | 0.23 |
| 5 | C1-C2-C3-C4 -11°; C6-C7-O8-C9 -179°; C7-O8-C9-C10 180°; O8-C9-C10-O11 179°; C9-C10-O12-H22 0° | 0.29 |